**Vibrations, calculated (isolated molecules, harmonic)**

**CP(C)[C@@H](Nc1cc(CNc2nnns2)ccn1)c1ccns1, C13H16N7PS2**

Harmonic vibrations (cm^-1): 20, 30, 34, 35, 51, 56, 72, 77, 105, 130, 146, 160, 175, 193, 207, 220, 236, 241, 252, 292, 302, 304, 348, 369, 427, 439, 445, 490, 527, 540, 548, 564, 591, 595, 618, 656, 661, 675, 684, 694, 705, 728, 760, 765, 771, 786, 801, 824, 832, 837, 858, 886, 891, 914, 929, 937, 965, 971, 983, 999, 1021, 1062, 1067, 1112, 1115, 1141, 1186, 1203, 1210, 1221, 1253, 1271, 1287, 1310, 1318, 1321, 1322, 1335, 1344, 1356, 1384, 1452, 1459, 1463, 1467, 1474, 1478, 1481, 1486, 1502, 1543, 1554, 1566, 1619, 1655, 3018, 3025, 3034, 3078, 3109, 3124, 3127, 3129, 3140, 3171, 3196, 3202, 3208, 3227, 3613, 3629
Zero-point energy: 183.6 kcal/mol
Entropy at 298.15 K (vibrations below 60 cm^-1 counted as 60): 663.1 J/(mol K)
Rotational constants (GHz): 0.284, 0.183, 0.139

**CC(=O)O[C@@H]1C(=O)OC[C@H]1c1ccco1, C10H10O5**

Harmonic vibrations (cm^-1): 42, 48, 60, 66, 90, 110, 126, 188, 217, 272, 282, 336, 379, 434, 542, 577, 600, 610, 619, 671, 675, 717, 753, 808, 845, 891, 900, 902, 930, 946, 995, 1019, 1036, 1063, 1073, 1082, 1103, 1118, 1162, 1176, 1203, 1225, 1235, 1269, 1272, 1283, 1320, 1367, 1375, 1408, 1414, 1446, 1480, 1487, 1531, 1552, 1645, 1811, 1870, 3047, 3067, 3068, 3075, 3144, 3157, 3186, 3254, 3268, 3295
Zero-point energy: 120.4 kcal/mol
Entropy at 298.15 K (vibrations below 60 cm^-1 counted as 60): 492.8 J/(mol K)
Rotational constants (GHz): 0.802, 0.503, 0.338

**CN(C)c1cccc(NC(=O)CC2CC2)c1, C13H18N2O**

Harmonic vibrations (cm^-1): 22, 47, 60, 70, 79, 114, 126, 148, 174, 201, 256, 270, 286, 291, 325, 369, 416, 446, 462, 502, 526, 553, 582, 619, 654, 685, 699, 753, 773, 791, 824, 843, 852, 890, 910, 921, 942, 972, 977, 1001, 1021, 1031, 1054, 1085, 1087, 1124, 1134, 1143, 1155, 1157, 1187, 1195, 1207, 1226, 1244, 1269, 1274, 1286, 1316, 1340, 1362, 1386, 1424, 1450, 1464, 1476, 1478, 1494, 1497, 1507, 1517, 1519, 1529, 1539, 1581, 1637, 1662, 1745, 2982, 2991, 3040, 3086, 3093, 3102, 3134, 3137, 3143, 3150, 3158, 3171, 3192, 3226, 3228, 3243, 3281, 3615
Zero-point energy: 183.3 kcal/mol
Entropy at 298.15 K (vibrations below 60 cm^-1 counted as 60): 534.9 J/(mol K)
Rotational constants (GHz): 1.230, 0.244, 0.207

**C[C@@H]1CCC[C@@H]2CCO[C@H]21, C9H16O**

Harmonic vibrations (cm^-1): 80, 134, 174, 219, 229, 258, 340, 382, 413, 424, 492, 518, 588, 681, 829, 832, 860, 875, 895, 920, 948, 983, 987, 1017, 1042, 1063, 1090, 1105, 1128, 1150, 1171, 1188, 1195, 1219, 1241, 1253, 1275, 1298, 1314, 1331, 1346, 1348, 1372, 1379, 1382, 1387, 1410, 1414, 1436, 1489, 1492, 1501, 1503, 1504, 1510, 1535, 2914, 3005, 3010, 3020, 3022, 3026, 3030, 3041, 3052, 3071, 3075, 3081, 3085, 3100, 3115, 3126
Zero-point energy: 150.0 kcal/mol
Entropy at 298.15 K (vibrations below 60 cm^-1 counted as 60): 390.7 J/(mol K)
Rotational constants (GHz): 1.847, 1.322, 0.824

**C[C@@H]1CCC[C@H]2CCO[C@H]21, C9H16O**

Harmonic vibrations (cm^-1): 98, 129, 170, 196, 236, 286, 313, 367, 417, 468, 488, 639, 696, 702, 781, 829, 854, 876, 902, 926, 948, 968, 988, 1007, 1028, 1048, 1072, 1075, 1084, 1117, 1155, 1189, 1204, 1213, 1217, 1244, 1285, 1298, 1322, 1332, 1352, 1359, 1370, 1378, 1391, 1399, 1404, 1415, 1423, 1485, 1491, 1499, 1504, 1508, 1516, 1539, 2958, 3025, 3030, 3032, 3037, 3038, 3046, 3054, 3063, 3074, 3075, 3078, 3085, 3110, 3112, 3113
Zero-point energy: 150.3 kcal/mol
Entropy at 298.15 K (vibrations below 60 cm^-1 counted as 60): 387.3 J/(mol K)
Rotational constants (GHz): 2.108, 1.197, 1.017

**NN[C@@H](S)C(=O)O, C2H6N2O2S**

Harmonic vibrations (cm^-1): 87, 175, 188, 228, 295, 319, 387, 427, 521, 662, 704, 768, 829, 863, 907, 964, 1021, 1054, 1180, 1260, 1286, 1310, 1349, 1479, 1510, 1653, 1842, 2701, 3133, 3392, 3453, 3490, 3588
Zero-point energy: 61.5 kcal/mol
Entropy at 298.15 K (vibrations below 60 cm^-1 counted as 60): 359.1 J/(mol K)
Rotational constants (GHz): 2.524, 2.048, 1.430